# Bond dissociation enthalpies (computed, isolated molecules, 298.15 K, ±2 kJ/mol)

## C#CC=CCC(C)(C)C

| bond | radicals formed | bond dissociation enthalpy (kJ/mol) |
| --- | --- | --- |
| C-C | C#CC=C[CH2] + tert-butyl radical (C[C](C)C) | 288.2 |
| C-H | C#CC=C[CH]C(C)(C)C + hydrogen atom ([H]) | 342.2 |
| C-C | C#CC=CC[C](C)C + methyl radical ([CH3]) | 366.2 |
| C-H | C#CC=CCC([CH2])(C)C + hydrogen atom ([H]) | 427.3 |
| C-H | C#C[C]=CCC(C)(C)C + hydrogen atom ([H]) | 427.7 |
| C-C | [CH]=CC#C + [CH2]C(C)(C)C | 437.4 |
| C-H | C#CC=[C]CC(C)(C)C + hydrogen atom ([H]) | 456.5 |
| C-H | [C]#CC=CCC(C)(C)C + hydrogen atom ([H]) | 541.9 |
| C-C | [C]#C + [CH]=CCC(C)(C)C | 582.7 |

## CCc1cccc(CCC(C)(C)C)c1

| bond | radicals formed | bond dissociation enthalpy (kJ/mol) |
| --- | --- | --- |
| C-C | [CH2]c1cccc(CC)c1 + [CH2]C(C)(C)C | 322.8 |
| C-C | methyl radical ([CH3]) + [CH2]c1cccc(CCC(C)(C)C)c1 | 323.9 |
| C-C | CCc1cccc(CC[C](C)C)c1 + methyl radical ([CH3]) | 360.6 |
| C-C | [CH2]Cc1cccc(CC)c1 + tert-butyl radical (C[C](C)C) | 361.8 |
| C-H | C[CH]c1cccc(CCC(C)(C)C)c1 + hydrogen atom ([H]) | 365.5 |
| C-H | CCc1cccc([CH]CC(C)(C)C)c1 + hydrogen atom ([H]) | 365.9 |
| C-H | CCc1cccc(C[CH]C(C)(C)C)c1 + hydrogen atom ([H]) | 416.2 |
| C-H | [CH2]Cc1cccc(CCC(C)(C)C)c1 + hydrogen atom ([H]) | 425.5 |
| C-C | ethyl radical ([CH2]C) + CC(C)(C)CCc1c[c]ccc1 | 426.5 |
| C-H | [CH2]C(C)(C)CCc1cccc(CC)c1 + hydrogen atom ([H]) | 426.6 |
| C-C | CCc1c[c]ccc1 + [CH2]CC(C)(C)C | 427.3 |
| C-H | CCc1c[c]cc(CCC(C)(C)C)c1 + hydrogen atom ([H]) | 469.6 |
| C-H | CCc1[c]c(CCC(C)(C)C)ccc1 + hydrogen atom ([H]) | 469.8 |
| C-H | CCc1[c]ccc(CCC(C)(C)C)c1 + hydrogen atom ([H]) | 471.6 |
| C-H | CCc1cc[c]c(CCC(C)(C)C)c1 + hydrogen atom ([H]) | 471.7 |

## O=C(Nc1ncsn1)c1ccc2c(c1)CCNC2

| bond | radicals formed | bond dissociation enthalpy (kJ/mol) |
| --- | --- | --- |
| C-H | O=C(Nc1ncsn1)c1ccc2c(c1)CCN[CH]2 + hydrogen atom ([H]) | 317.8 |
| C-N | O=[C]c1ccc2c(c1)CCNC2 + [NH]c1ncsn1 | 352.9 |
| C-H | O=C(Nc1ncsn1)c1ccc2c(c1)[CH]CNC2 + hydrogen atom ([H]) | 363.3 |
| C-H | O=C(Nc1ncsn1)c1ccc2c(c1)C[CH]NC2 + hydrogen atom ([H]) | 387.2 |
| N-H | O=C(Nc1ncsn1)c1ccc2c(c1)CC[N]C2 + hydrogen atom ([H]) | 397.5 |
| N-H | O=C([N]c1ncsn1)c1ccc2c(c1)CCNC2 + hydrogen atom ([H]) | 415.9 |
| C-C | O=[C]Nc1ncsn1 + [c]1ccc2c(c1)CCNC2 | 420.0 |
| C-N | [NH]C(=O)c1ccc2c(c1)CCNC2 + [c]1ncsn1 | 460.6 |
| C-H | O=C(Nc1ncsn1)c1[c]c2c(cc1)CNCC2 + hydrogen atom ([H]) | 461.3 |
| C-H | O=C(Nc1ncsn1)c1[c]cc2c(c1)CCNC2 + hydrogen atom ([H]) | 462.7 |
| C-H | O=C(Nc1ncsn1)c1c[c]c2c(c1)CCNC2 + hydrogen atom ([H]) | 471.2 |
| C-H | O=C(Nc1n[c]sn1)c1ccc2c(c1)CCNC2 + hydrogen atom ([H]) | 473.1 |

## COC(S)NC(=O)c1ccccc1

| bond | radicals formed | bond dissociation enthalpy (kJ/mol) |
| --- | --- | --- |
| C-S | CO[CH]NC(=O)c1ccccc1 + sulfanyl radical ([SH]) | 286.9 |
| C-O | methoxy radical (C[O]) + O=C(N[CH]S)c1ccccc1 | 333.0 |
| C-O | methyl radical ([CH3]) + [O]C(S)NC(=O)c1ccccc1 | 337.0 |
| S-H | COC([S])NC(=O)c1ccccc1 + hydrogen atom ([H]) | 371.5 |
| C-N | CO[CH]S + [NH]C(=O)c1ccccc1 | 379.1 |
| C-H | CO[C](S)NC(=O)c1ccccc1 + hydrogen atom ([H]) | 381.7 |
| C-N | COC([NH])S + O=[C]c1ccccc1 | 390.8 |
| C-H | [CH2]OC(S)NC(=O)c1ccccc1 + hydrogen atom ([H]) | 408.0 |
| C-C | COC(S)N[C]=O + phenyl radical ([c]1ccccc1) | 424.3 |
| N-H | COC(S)[N]C(=O)c1ccccc1 + hydrogen atom ([H]) | 436.6 |
| C-H | COC(S)NC(=O)c1c[c]ccc1 + hydrogen atom ([H]) | 472.4 |
| C-H | COC(S)NC(=O)c1cc[c]cc1 + hydrogen atom ([H]) | 472.6 |
| C-H | COC(S)NC(=O)c1[c]cccc1 + hydrogen atom ([H]) | 473.6 |